Electron affinities of radicals (calculated, isolated molecules, 298.15 K, ±0.02 eV)

radical: anion; electron affinity (eV)
- O=C(O)[CH]NC(=O)NCC1CC1: O=C(O)[CH-]NC(=O)NCC1CC1; 1.505
- O=CCNC(=O)N[CH]C(=O)O: O=CCNC(=O)N[CH-]C(=O)O; 1.831
- O=C(O)[CH]NC(=O)NCS: O=C(O)[CH-]NC(=O)NCS; 1.962
- O=C[CH]NC(=O)NCC1CC1: O=C[CH-]NC(=O)NCC1CC1; 2.001
- O=C[CH]NC(=O)NCc1ccccc1: O=C[CH-]NC(=O)NCc1ccccc1; 2.094
- O=C[CH]NC(=O)NCC(=O)O: O=C[CH-]NC(=O)NCC(=O)O; 2.181
- O=C(O)[CH]NC(=O)NCBr: O=C(O)[CH-]NC(=O)NCBr; 2.223
- O=C[CH]NC(=O)NCCO: O=C[CH-]NC(=O)NCCO; 2.309
- O=CCNC(=O)[N]CC1CC1: O=CCNC(=O)[N-]CC1CC1; 2.787
- O=CC[N]C(=O)NCC1CC1: O=CC[N-]C(=O)NCC1CC1; 2.854
- O=C(O)CNC(=O)NC[S]: O=C(O)CNC(=O)NC[S-]; 2.866
- O=CCNC(=O)[N]Cc1ccccc1: O=CCNC(=O)[N-]Cc1ccccc1; 2.901
- O=CC[N]C(=O)NCc1ccccc1: O=CC[N-]C(=O)NCc1ccccc1; 2.991
- O=CCNC(=O)[N]CCO: O=CCNC(=O)[N-]CCO; 3.046
- O=CC[N]C(=O)NCCO: O=CC[N-]C(=O)NCCO; 3.110
- O=C(O)C[N]C(=O)NCC1CC1: O=C(O)C[N-]C(=O)NCC1CC1; 3.318
- O=C(O)CNC(=O)[N]CC1CC1: O=C(O)CNC(=O)[N-]CC1CC1; 3.355
- [C]#CCNCBr: [C-]#CCNCBr; 3.388
- O=C(O)CNC(=O)[N]CS: O=C(O)CNC(=O)[N-]CS; 3.489
- O=CCNC(=O)[N]CC(=O)O: O=CCNC(=O)[N-]CC(=O)O; 3.550
- O=C(O)C[N]C(=O)NCS: O=C(O)C[N-]C(=O)NCS; 3.609
- O=CC[N]C(=O)NCC(=O)O: O=CC[N-]C(=O)NCC(=O)O; 3.617
- O=C(O)C[N]C(=O)NCBr: O=C(O)C[N-]C(=O)NCBr; 3.802
- [O]C(=O)CNC(=O)NCC=O: O=CCNC(=O)NCC(=O)[O-]; 4.021
- [O]C(=O)CNC(=O)NCC1CC1: O=C([O-])CNC(=O)NCC1CC1; 4.073
- [O]C(=O)CNC(=O)NCS: O=C([O-])CNC(=O)NCS; 4.151
- [O]C(=O)CNC(=O)NCBr: O=C([O-])CNC(=O)NCBr; 4.231